Isomers (computed, isolated molecules, 298.15 K)

C17H26ClNO2SSi (±0.014 eV)

isomer,relative enthalpy (eV)
C[C@@H](/C=C/c1ccc([Si](C)(C)C)c(S(N)(=O)=O)c1)[C@H]1C[C@H](Cl)C1,0.000
C[C@@H](/C=C\c1ccc([Si](C)(C)C)c(S(N)(=O)=O)c1)[C@H]1C[C@@H](Cl)C1,0.016
C[C@@H](/C=C\c1ccc([Si](C)(C)C)c(S(N)(=O)=O)c1)[C@H]1C[C@H](Cl)C1,0.004
C[C@@H](/C=C/c1ccc([Si](C)(C)C)c(S(N)(=O)=O)c1)[C@H]1C[C@@H](Cl)C1,0.001

C5H9ClO (±0.007 eV)

isomer,relative enthalpy (eV)
C/C=C(/O)CCCl,0.044
C/C=C(\O)CCCl,0.000

C9H10N2O3 (±0.01 eV)

isomer,relative enthalpy (eV)
NC[C@@H]1C(=O)NC(=O)[C@@H]1c1ccco1,0.074
NC[C@@H]1C(=O)NC(=O)[C@H]1c1ccco1,0.000

C6H6ClNO3 (±0.02 eV)

isomer,relative enthalpy (eV)
O=[N+]([O-])[C@@H](Cl)Cc1ccco1,3.422
COC(=O)c1cc(CCl)on1,1.535
C=C/C=C(\C(=O)CCl)[N+](=O)[O-],4.070
O=C(O)Cc1cc(CCl)no1,0.870
O=C(O)N(CCl)c1ccco1,0.138
COC(=O)c1coc(CCl)n1,0.397
N#CCC(=O)OC(=O)CCCl,0.000
O=C(O)COc1c[nH]c(Cl)c1,0.543